Heats of reaction (computed, isolated molecules, 298.15 K, from a machine-learned potential, ±0.6 kcal/mol)

reaction	type	reaction enthalpy (kcal/mol)	ΔG (kcal/mol)
O=CC1CC1C1CCC1 + methane, C → formaldehyde, C=O + CC1CC1C1CCC1	exchange of groups with methane	13.4	12.2
O=CC1CC1C1CCC1 + chlorine, ClCl → O=CC1CC1C1CC(Cl)C1 + hydrogen chloride, Cl	chlorination of a saturated carbon	-32.0	-31.6
O=CC1CC1C1CCC1 + hydrogen, [H][H] → CC(CC=O)C1CCC1	opening of the three-membered ring with hydrogen	-33.8	-25.7
O=CC1CC1C1CCC1 + hydroxylamine, NO → ON=CC1CC1C1CCC1 + water, O	oxime formation	-10.9	-9.2
ONCc1nnns1 + chlorine, ClCl → ONC(Cl)c1nnns1 + hydrogen chloride, Cl	chlorination of a saturated carbon	-28.0	-27.2
ONCc1nnns1 + methane, C → CNO + Cc1nnns1	exchange of groups with methane	3.3	0.5
O=CCC(=O)[SiH3] + water, O → O=C([SiH3])CC(O)O	hydration of the carbonyl group	-8.9	2.4
O=CCC(=O)[SiH3] + hydrogen cyanide, C#N → N#CC(O)CC(=O)[SiH3]	addition of hydrogen cyanide to the carbonyl group	-14.5	-3.4
O=CCC(=O)[SiH3] + methylamine, CN → CN=C([SiH3])CC=O + water, O	imine formation with methylamine	-6.6	-5.0
O=CCC(=O)[SiH3] + hydrogen, [H][H] → O=CCC(O)[SiH3]	hydrogenation of the C=O bond	-20.6	-11.4